**Reaction thermochemistry (calculated, gas phase, 298.15 K, from a machine-learned potential, ±3 kJ/mol)**

reaction: heat of reaction (kJ/mol)
- COC(=O)c1cccnc1N(C)C + ClCl → COC(=O)c1cccnc1N(C)CCl + Cl: -133
- COC(=O)c1ncccc1-c1ccc(C#N)cc1 + O[N+](=O)[O-] → COC(=O)c1ncccc1-c1ccc(C#N)cc1[N+](=O)[O-] + O: -107
- COC(=O)c1ncccc1-c1ccccc1 + ClCl → O=C(OCCl)c1ncccc1-c1ccccc1 + Cl: -116
- COC(=O)c1ncccc1Br + O → CO + O=C(O)c1ncccc1Br: 10
- COC(=O)c1ncccc1C1CC1 + O → CO + O=C(O)c1ncccc1C1CC1: 4
- COC(=O)c1ncccc1C1CO1 + O[N+](=O)[O-] → COC(=O)c1nc([N+](=O)[O-])ccc1C1CO1 + O: -118
- COC(=O)c1ncccc1C=O + ClCl → COC(=O)c1nccc(Cl)c1C=O + Cl: -105
- COC(=O)c1ncccc1S + ClCl → COC(=O)c1nccc(Cl)c1S + Cl: -118
- COC(=O)c1ncccc1SC + OO → COC(=O)c1ncccc1S(C)=O + O: -224
- COC(=O)c1ncccc1[Si](C)(C)C + C → COC=O + Cc1ncccc1[Si](C)(C)C: 26
- COCc1ccccn1 + ClCl → ClCOCc1ccccn1 + Cl: -133